## Bond dissociation enthalpy by substituent (computed, isolated molecules, 298.15 K, ±1.9 kJ/mol)

substituent	molecule	product	bond dissociation enthalpy (kJ/mol)
methylthio	CSc1cccc(N)c1	CSc1c[c]cc(N)c1 + [H]	465.7
dimethylamino	CN(C)c1cccc(N)c1	CN(C)c1c[c]cc(N)c1 + [H]	469.0
isopropyl	CC(C)c1cccc(N)c1	CC(C)c1c[c]cc(N)c1 + [H]	469.5
methoxy	COc1cccc(N)c1	COc1c[c]cc(N)c1 + [H]	469.8
methyl	Cc1cccc(N)c1	Cc1c[c]cc(N)c1 + [H]	469.9
aminomethyl	NCc1cccc(N)c1	NCc1c[c]cc(N)c1 + [H]	470.0
benzyl	Nc1cccc(Cc2ccccc2)c1	Nc1c[c]cc(Cc2ccccc2)c1 + [H]	470.0
amino	Nc1cccc(N)c1	Nc1c[c]cc(N)c1 + [H]	470.0
hydroxymethyl	Nc1cccc(CO)c1	Nc1c[c]cc(CO)c1 + [H]	470.2
mercapto	Nc1cccc(S)c1	Nc1c[c]cc(S)c1 + [H]	470.3
H	aniline, Nc1ccccc1	Nc1c[c]ccc1 + [H]	470.3
acetamido	CC(=O)Nc1cccc(N)c1	CC(=O)Nc1c[c]cc(N)c1 + [H]	471.2
chloro	Nc1cccc(Cl)c1	Nc1c[c]cc(Cl)c1 + [H]	471.5
ethynyl	C#Cc1cccc(N)c1	C#Cc1c[c]cc(N)c1 + [H]	471.6
methoxycarbonyl	COC(=O)c1cccc(N)c1	COC(=O)c1c[c]cc(N)c1 + [H]	471.6
fluoro	Nc1cccc(F)c1	Nc1c[c]cc(F)c1 + [H]	472.0
formyl	Nc1cccc(C=O)c1	Nc1c[c]cc(C=O)c1 + [H]	472.0
carboxy	Nc1cccc(C(=O)O)c1	Nc1c[c]cc(C(=O)O)c1 + [H]	472.1
acetoxy	CC(=O)Oc1cccc(N)c1	CC(=O)Oc1c[c]cc(N)c1 + [H]	472.1
nitro	Nc1cccc([N+](=O)[O-])c1	Nc1c[c]cc([N+](=O)[O-])c1 + [H]	473.9